Isomers (calculated, isolated molecules, 298.15 K):

**C7H15N3O (±0.5 kcal/mol)**

isomer: enthalpy above the lowest of these (kcal/mol)
NC[C@@H]1CCN(CN)C(=O)C1: 0.0
CN(C)N1CC[C@@H](N)CC1=O: 26.8
CN(C)[C@@H]1CCN(N)C(=O)C1: 28.6
CN(C)N1C[C@@H](CN)CC1=O: 28.5

**C8H10ClNS2 (±0.2 kcal/mol)**

CS[C@@H]1c2c(csc2Cl)N[C@H]1C: 0.0
CS[C@@H]1c2c(csc2Cl)N[C@@H]1C: 0.3

**C14H30N4O5 (±0.3 kcal/mol)**

CO[C@@H](O[C@@H]1CC[C@]1(N)OC)C(C)(C)[C@@]1(NO)CCO[C@@H]1NN: 0.9
CO[C@@H](O[C@@H]1CC[C@]1(N)OC)C(C)(C)[C@@]1(NO)CCO[C@H]1NN: 8.7
CO[C@@H](O[C@@H]1CC[C@@]1(N)OC)C(C)(C)[C@@]1(NO)CCO[C@H]1NN: 1.8
CO[C@@H](O[C@@H]1CC[C@@]1(N)OC)C(C)(C)[C@]1(NO)CCO[C@@H]1NN: 0.0

**C5H8O3 (±0.4 kcal/mol)**

O=C(CCO)[C@@H]1CO1: 38.9
CC(=O)/C=C/COO: 82.1
COC/C=C/C(=O)O: 16.9
COC(=O)[C@@H]1O[C@H]1C: 27.6
C=COC(=O)COC: 30.4
COCC(=O)/C=C\O: 25.4
C=CC[C@@H](O)C(=O)O: 6.5
O=C(/C=C/CO)CO: 26.1
COCC(=O)C(C)=O: 27.2
CO[C@@H](O)/C=C/C=O: 33.2
O=C(O)[C@@H]1CCCO1: 0.0
C/C(=C/O)CC(=O)O: 0.7

**C13H11FO2 (±0.3 kcal/mol)**

CC#CC(=O)/C=C/[C@@H](O)c1ccc(F)cc1: 0.0
CC#CC(=O)/C=C\[C@@H](O)c1ccc(F)cc1: 1.1

**C9H14N6O (±0.3 kcal/mol)**

CC(=O)[C@@]1(N)C[C@@H](/N=C\c2nn[nH]n2)[C@@H]1C: 2.3
CC(=O)[C@@]1(N)C[C@H](/N=C\c2nn[nH]n2)[C@@H]1C: 3.3
CC(=O)[C@@]1(N)C[C@H](/N=C/c2nn[nH]n2)[C@H]1C: 0.0
CC(=O)[C@@]1(N)C[C@@H](/N=C/c2nn[nH]n2)[C@@H]1C: 0.1

**C13H23NO (±0.2 kcal/mol)**

O/N=C/[C@@H]1CCC[C@@H]2CCCCCC[C@H]21: 0.0
O/N=C/[C@@H]1CCC[C@H]2CCCCCC[C@H]21: 0.8
O/N=C/[C@@H]1CCC[C@H]2CCCCCC[C@@H]21: 1.3
O/N=C/[C@@H]1CCC[C@@H]2CCCCCC[C@@H]21: 0.3

**C15H17N3OS (±0.3 kcal/mol)**

CN(C)c1ccoc1/C=N/c1ccc2c(c1)CSCN2: 0.0
CN(C)c1ccoc1/C=N\c1ccc2c(c1)CSCN2: 1.8